# Computed isomers (isolated molecules, 298.15 K)

## C12H22N6O4S (±1 kcal/mol)

isomer: relative enthalpy (kcal/mol)
- OC[C@@H](CCOc1nn[nH]n1)NCO[C@@H]1N[C@@H]2CCO[C@@H]2CS1: 0.0
- COC(=O)N(O)[C@@H]1C[C@@H](CN(N)c2ncns2)CCC[C@H]1NO: 19.9

## C11H11NO5 (±0.3 kcal/mol)

- O=C(O)CC/C(O)=C/c1ccc([N+](=O)[O-])cc1: 0.0
- O=C(O)CC/C(O)=C\c1ccc([N+](=O)[O-])cc1: 3.0

## C4H8O2S (±0.17 kcal/mol)

- C[C@@H]1O[C@H]1[S@@](C)=O: 0.0
- C[C@@H]1O[C@H]1[S@](C)=O: 0.3
- C[C@@H]1O[C@@H]1[S@@](C)=O: 1.1
- C[C@@H]1O[C@@H]1[S@](C)=O: 2.4

## C18H32 (±0.3 kcal/mol)

- C1CC[C@@H]2CCC[C@H]2[C@H](CCCC2CCC2)CC1: 0.0
- C1CC[C@@H](CCCC2CCC2)[C@H]2CCC[C@@H]2CC1: 0.9
- C1CC[C@@H](CCCC2CCC2)[C@@H]2CCC[C@@H]2CC1: 1.6
- C1CC[C@@H]2CCC[C@@H]2[C@H](CCCC2CCC2)CC1: 3.6

## C8H9NO2SSi (±0.2 kcal/mol)

- O=C1NC(=O)[C@@H](c2cccs2)[C@@H]1[SiH3]: 0.0
- O=C1NC(=O)[C@@H](c2cccs2)[C@H]1[SiH3]: 0.1

## C10H9F3N2O2 (±0.3 kcal/mol)

- N/C=N\OC(=O)Cc1ccc(C(F)(F)F)cc1: 0.0
- N/C=N/OC(=O)Cc1ccc(C(F)(F)F)cc1: 3.8

## C6H13N3O (±0.2 kcal/mol)

- CC(=O)NCN(C)/C=C\N: 0.0
- CC(=O)NCN(C)/C=C/N: 2.3

## C13H17NO2 (±0.7 kcal/mol)

- CC(C)(C)CC(=O)c1cccc(C(N)=O)c1: 0.0
- CC(=O)OC1CCN(c2ccccc2)CC1: 14.1
- CC(=O)ON1CCC(c2ccccc2)CC1: 43.1
- Cc1ccc(CC(=O)O/N=C/C(C)C)cc1: 47.6